## Effects of one substituent (computed, gas phase, 298.15 K, ±2 kJ/mol)

### Bond dissociation enthalpy

| substituent | molecule | product | bond dissociation enthalpy (kJ/mol) |
| --- | --- | --- | --- |
| mercapto | CCC(O)(S)C#N | C[CH]C(O)(S)C#N + [H] | 415 |
| carbamoyl | CCC(O)(C#N)C(N)=O | C[CH]C(O)(C#N)C(N)=O + [H] | 420 |
| H | CCC(O)C#N | C[CH]C(O)C#N + [H] | 421 |
| 2-oxopropyl | CCC(O)(C#N)CC(C)=O | C[CH]C(O)(C#N)CC(C)=O + [H] | 422 |
| allyl | C=CCC(O)(C#N)CC | C=CCC(O)(C#N)[CH]C + [H] | 422 |
| acetamido | CCC(O)(C#N)NC(C)=O | C[CH]C(O)(C#N)NC(C)=O + [H] | 425 |

### Deprotonation enthalpy

| substituent | molecule | product | deprotonation enthalpy (kJ/mol) |
| --- | --- | --- | --- |
| nitro | O=[N+]([O-])COCF | O=[N+]([O-])[CH-]OCF | 1468 |
| formyl | O=CCOCF | O=C[CH-]OCF | 1488 |
| acetyl | CC(=O)COCF | CC(=O)[CH-]OCF | 1501 |
| methylsulfonyl | CS(=O)(=O)COCF | CS(=O)(=O)[CH-]OCF | 1515 |
| carboxy | O=C(O)COCF | O=C(O)[CH-]OCF | 1517 |
| methoxycarbonyl | COC(=O)COCF | COC(=O)[CH-]OCF | 1531 |
| cyano | N#CCOCF | N#C[CH-]OCF | 1532 |
| carbamoyl | NC(=O)COCF | NC(=O)[CH-]OCF | 1551 |

| substituent | molecule | product | deprotonation enthalpy (kJ/mol) |
| --- | --- | --- | --- |
| nitro | O=[N+]([O-])CCCCCc1ccccc1 | O=[N+]([O-])[CH-]CCCCc1ccccc1 | 1483 |
| acetyl | CC(=O)CCCCCc1ccccc1 | CC(=O)[CH-]CCCCc1ccccc1 | 1497 |
| formyl | O=CCCCCCc1ccccc1 | O=C[CH-]CCCCc1ccccc1 | 1499 |
| carboxy | O=C(O)CCCCCc1ccccc1 | O=C(O)[CH-]CCCCc1ccccc1 | 1524 |
| methylsulfonyl | CS(=O)(=O)CCCCCc1ccccc1 | CS(=O)(=O)[CH-]CCCCc1ccccc1 | 1524 |
| methoxycarbonyl | COC(=O)CCCCCc1ccccc1 | COC(=O)[CH-]CCCCc1ccccc1 | 1537 |
| carbamoyl | NC(=O)CCCCCc1ccccc1 | NC(=O)[CH-]CCCCc1ccccc1 | 1550 |
| cyano | N#CCCCCCc1ccccc1 | N#C[CH-]CCCCc1ccccc1 | 1556 |